**Effects of one substituent (computed, isolated molecules, 298.15 K, ±0.02 eV)**

Bond dissociation enthalpy:

substituent: molecule, product, bond dissociation enthalpy (eV)
chloromethyl: CC(=O)CSSCCCl, CC(=O)CSS[CH]CCl + [H], 4.073
fluoromethyl: CC(=O)CSSCCF, CC(=O)CSS[CH]CF + [H], 4.120
difluoromethyl: CC(=O)CSSCC(F)F, CC(=O)CSS[CH]C(F)F + [H], 4.163
H: CSSCC(C)=O, [CH2]SSCC(C)=O + [H], 4.164
methylsulfonyl: CC(=O)CSSCS(C)(=O)=O, CC(=O)CSS[CH]S(C)(=O)=O + [H], 4.167

substituent: molecule, product, bond dissociation enthalpy (eV)
acetyl: CC(=O)N1CCC(Br)CC1=O, CC(=O)N1C[CH]C(Br)CC1=O + [H], 4.186
formyl: O=CN1CCC(Br)CC1=O, O=CN1C[CH]C(Br)CC1=O + [H], 4.203
methyl: CN1CCC(Br)CC1=O, CN1C[CH]C(Br)CC1=O + [H], 4.207
trifluoromethyl: O=C1CC(Br)CCN1C(F)(F)F, O=C1CC(Br)[CH]CN1C(F)(F)F + [H], 4.231
cyano: N#CN1CCC(Br)CC1=O, N#CN1C[CH]C(Br)CC1=O + [H], 4.238

Loss of hydrogen from the alcohol:

substituent: molecule, product, reaction enthalpy (eV)
acetoxy: CC(=O)OCOC(=O)C(O)C(C)=O, CC(=O)OCOC(=O)C(=O)C(C)=O + [H][H], 1.165
dimethylamino: CC(=O)C(O)C(=O)OCN(C)C, CC(=O)C(=O)C(=O)OCN(C)C + [H][H], 1.172
aminomethyl: CC(=O)C(O)C(=O)OCCN, CC(=O)C(=O)C(=O)OCCN + [H][H], 1.180
mercapto: CC(=O)C(O)C(=O)OCS, CC(=O)C(=O)C(=O)OCS + [H][H], 1.197
chloro: CC(=O)C(O)C(=O)OCCl, CC(=O)C(=O)C(=O)OCCl + [H][H], 1.219